Molecules relaxed and distorted: calculated positions (Å); atoms in the order of the SMILES, hydrogens last

# CS(=O)(=O)CC(=O)/N=C\CN

Relaxed:
atom	x (Å)	y (Å)	z (Å)
C1	-0.090	-1.916	-1.869
S2	0.734	-1.738	-0.323
O3	1.564	-2.883	-0.107
O4	-0.241	-1.363	0.666
C5	1.807	-0.334	-0.561
C6	1.004	0.947	-0.699
O7	0.469	1.250	-1.742
N8	1.054	1.757	0.427
C9	0.038	2.027	1.141
C10	-1.360	1.507	0.986
N11	-1.736	0.853	2.231
H12	-0.563	-0.974	-2.133
H13	-0.826	-2.701	-1.718
H14	0.638	-2.213	-2.619
H15	2.396	-0.514	-1.457
H16	2.446	-0.328	0.320
H17	0.195	2.688	1.991
H18	-2.004	2.377	0.839
H19	-1.438	0.878	0.098
H20	-1.350	-0.083	2.238
H21	-2.740	0.762	2.291

10.167 eV higher:
atom	x (Å)	y (Å)	z (Å)
C1	-0.175	-2.076	-1.824
S2	0.664	-1.880	-0.283
O3	1.507	-2.869	-0.108
O4	-0.227	-1.194	0.676
C5	1.828	-0.291	-0.558
C6	0.686	1.054	-0.650
O7	0.553	1.343	-1.766
N8	1.199	1.529	0.309
C9	-0.018	2.083	0.985
C10	-1.356	1.496	1.092
N11	-1.790	0.871	2.179
H12	-0.669	-0.992	-2.061
H13	-0.682	-2.768	-1.708
H14	0.654	-2.196	-2.785
H15	2.443	-0.650	-1.378
H16	2.530	-0.588	0.397
H17	0.293	2.645	1.859
H18	-1.987	2.326	0.882
H19	-1.519	0.845	-0.018
H20	-1.566	-0.076	2.104
H21	-2.761	0.702	2.369

# CN(C)C(=O)CC(=O)c1ccc(C(F)(F)F)cc1

6.182 eV higher:
atom	x (Å)	y (Å)	z (Å)
C1	3.946	0.136	0.701
N2	2.748	0.312	1.454
C3	2.533	-0.351	2.688
C4	1.730	1.228	0.868
O5	2.044	1.702	-0.299
C6	0.544	1.498	1.484
C7	-0.520	0.372	1.428
O8	-0.591	-0.153	2.579
C9	-1.063	0.057	0.227
C10	-0.859	0.685	-0.993
C11	-1.648	0.362	-2.178
C12	-2.578	-0.688	-2.288
C13	-3.347	-0.885	-3.403
F14	-3.275	-2.301	-3.671
F15	-4.671	-0.668	-3.216
F16	-2.850	-0.405	-4.489
C17	-2.890	-1.419	-0.889
C18	-2.062	-1.074	0.144
H19	4.844	0.648	1.369
H20	3.991	0.737	-0.304
H21	4.108	-1.030	0.445
H22	1.519	-0.093	3.060
H23	3.301	0.212	3.266
H24	2.654	-1.202	2.637
H25	-0.040	2.377	0.989
H26	0.521	1.760	2.509
H27	-0.188	1.390	-1.024
H28	-1.330	0.894	-3.122
H29	-3.563	-2.225	-0.960
H30	-2.263	-1.564	1.123

Relaxed:
atom	x (Å)	y (Å)	z (Å)
C1	3.930	0.112	0.704
N2	2.662	0.380	1.354
C3	2.504	-0.226	2.661
C4	1.782	1.219	0.756
O5	1.996	1.736	-0.332
C6	0.469	1.503	1.486
C7	-0.501	0.333	1.449
O8	-0.713	-0.319	2.453
C9	-1.196	0.007	0.169
C10	-0.941	0.697	-1.015
C11	-1.627	0.359	-2.179
C12	-2.564	-0.663	-2.150
C13	-3.351	-1.020	-3.377
F14	-3.355	-2.342	-3.588
F15	-4.632	-0.644	-3.260
F16	-2.869	-0.442	-4.479
C17	-2.819	-1.363	-0.971
C18	-2.135	-1.029	0.182
H19	4.751	0.484	1.320
H20	3.943	0.609	-0.258
H21	4.056	-0.962	0.570
H22	1.518	-0.052	3.071
H23	3.258	0.166	3.348
H24	2.646	-1.304	2.580
H25	0.039	2.363	0.982
H26	0.636	1.750	2.531
H27	-0.192	1.476	-1.048
H28	-1.429	0.889	-3.099
H29	-3.548	-2.161	-0.966
H30	-2.315	-1.555	1.109

# O=C(CC(F)F)C(=O)CC1CC1

7.894 eV higher:
atom	x (Å)	y (Å)	z (Å)
O1	-1.781	-0.862	0.634
C2	-1.500	0.137	0.606
C3	-1.586	1.184	1.652
C4	-0.278	2.023	2.097
F5	-0.315	2.593	3.132
F6	0.686	0.955	2.252
C7	-0.764	0.668	-0.921
O8	-0.620	1.965	-0.901
C9	-0.316	-0.344	-1.608
C10	0.961	-0.867	-1.203
C11	1.194	-1.823	-0.217
C12	1.440	-2.087	-1.602
H13	-1.964	0.802	2.612
H14	-2.200	2.089	1.299
H15	0.052	2.702	1.282
H16	-0.997	-1.072	-1.765
H17	-0.324	0.114	-2.807
H18	1.974	0.052	-1.397
H19	0.397	-2.193	0.265
H20	2.074	-1.600	0.414
H21	2.755	-2.223	-1.951
H22	0.862	-2.675	-2.137

Relaxed:
atom	x (Å)	y (Å)	z (Å)
O1	-1.835	-0.826	0.687
C2	-1.407	0.298	0.572
C3	-1.513	1.328	1.673
C4	-0.193	1.981	2.000
F5	-0.317	2.683	3.154
F6	0.747	1.016	2.215
C7	-0.789	0.756	-0.758
O8	-0.696	1.947	-0.965
C9	-0.312	-0.308	-1.700
C10	1.075	-0.739	-1.275
C11	1.237	-1.765	-0.188
C12	1.552	-2.121	-1.614
H13	-1.893	0.831	2.563
H14	-2.209	2.109	1.366
H15	0.179	2.648	1.229
H16	-0.987	-1.163	-1.658
H17	-0.301	0.107	-2.707
H18	1.818	0.047	-1.307
H19	0.336	-2.176	0.241
H20	2.059	-1.645	0.500
H21	2.586	-2.242	-1.893
H22	0.860	-2.768	-2.132

# N#CC/C=C/[C@@H](O)CCl

1.618 eV higher:
atom	x (Å)	y (Å)	z (Å)
N1	1.510	0.711	3.398
C2	1.883	0.506	2.229
C3	2.383	0.204	0.948
C4	1.201	0.196	-0.120
C5	-0.056	0.399	0.203
C6	-1.086	0.303	-0.819
O7	-0.575	0.042	-2.116
C8	-2.021	-0.826	-0.394
Cl9	-3.419	-0.830	-1.623
H10	2.862	-0.766	1.039
H11	3.143	0.986	0.604
H12	1.517	-0.092	-1.012
H13	-0.315	0.587	1.143
H14	-1.599	1.155	-0.880
H15	-1.234	-0.101	-2.680
H16	-1.643	-1.796	-0.505
H17	-2.569	-0.613	0.578

Relaxed:
atom	x (Å)	y (Å)	z (Å)
N1	1.505	0.691	3.351
C2	1.907	0.474	2.289
C3	2.375	0.200	0.932
C4	1.262	0.141	-0.078
C5	-0.021	0.349	0.197
C6	-1.111	0.283	-0.827
O7	-0.550	0.027	-2.093
C8	-2.095	-0.806	-0.433
Cl9	-3.451	-0.858	-1.598
H10	2.923	-0.744	0.944
H11	3.094	0.972	0.655
H12	1.560	-0.078	-1.095
H13	-0.336	0.579	1.209
H14	-1.647	1.240	-0.833
H15	-1.279	-0.076	-2.712
H16	-1.612	-1.779	-0.457
H17	-2.523	-0.620	0.548

# Nc1ccc(-c2ccc(C=O)[nH]2)cc1

Relaxed:
atom	x (Å)	y (Å)	z (Å)
N1	0.389	0.686	-4.502
C2	0.264	0.541	-3.121
C3	0.237	1.661	-2.286
C4	0.170	1.513	-0.911
C5	0.135	0.247	-0.320
C6	0.070	0.110	1.131
C7	0.482	0.977	2.138
C8	0.205	0.361	3.372
C9	-0.372	-0.869	3.097
C10	-0.862	-1.911	3.963
O11	-1.353	-2.949	3.550
N12	-0.438	-0.999	1.735
C13	0.172	-0.868	-1.161
C14	0.233	-0.727	-2.539
H15	0.042	-0.091	-5.037
H16	0.055	1.564	-4.862
H17	0.264	2.652	-2.721
H18	0.126	2.393	-0.284
H19	0.960	1.929	1.981
H20	0.406	0.751	4.355
H21	-0.767	-1.714	5.042
H22	-0.871	-1.787	1.287
H23	0.181	-1.865	-0.739
H24	0.272	-1.606	-3.168

3.777 eV higher:
atom	x (Å)	y (Å)	z (Å)
N1	0.389	0.686	-4.502
C2	0.264	0.541	-3.121
C3	0.237	1.661	-2.286
C4	0.170	1.513	-0.911
C5	0.124	0.582	-0.068
C6	0.070	0.110	1.131
C7	0.482	0.977	2.138
C8	0.205	0.361	3.372
C9	-0.372	-0.869	3.097
C10	-0.862	-1.911	3.963
O11	-1.353	-2.949	3.550
N12	-0.438	-0.999	1.735
C13	0.172	-0.868	-1.161
C14	0.233	-0.727	-2.539
H15	0.042	-0.091	-5.037
H16	0.055	1.564	-4.862
H17	0.264	2.652	-2.721
H18	0.126	2.393	-0.284
H19	0.960	1.929	1.981
H20	0.406	0.751	4.355
H21	-0.767	-1.714	5.042
H22	-0.871	-1.787	1.287
H23	0.181	-1.865	-0.739
H24	0.272	-1.606	-3.168

# C#Cc1cc(Cc2ccccc2)n[nH]1

2.858 eV higher:
atom	x (Å)	y (Å)	z (Å)
C1	1.066	-2.195	-4.665
C2	0.495	-1.900	-3.624
C3	-0.045	-1.724	-2.237
C4	-0.550	-0.658	-1.625
C5	-0.884	-1.187	-0.274
C6	-1.440	-0.365	0.815
C7	-0.466	0.680	1.303
C8	0.852	0.410	1.815
C9	1.562	1.430	2.305
C10	1.055	2.782	2.232
C11	-0.052	3.156	1.696
C12	-0.941	2.016	1.297
N13	-0.528	-2.371	-0.191
N14	-0.129	-2.798	-1.384
H15	1.367	-2.055	-5.623
H16	-0.461	0.318	-1.818
H17	-2.407	-0.174	0.606
H18	-1.625	-1.155	1.616
H19	1.141	-0.637	1.903
H20	2.556	1.141	2.643
H21	1.671	3.543	2.553
H22	-0.535	4.103	1.590
H23	-1.945	2.021	0.880
H24	0.141	-3.911	-1.622

Relaxed:
atom	x (Å)	y (Å)	z (Å)
C1	0.983	-2.066	-4.674
C2	0.540	-1.940	-3.559
C3	0.021	-1.806	-2.247
C4	-0.462	-0.714	-1.554
C5	-0.835	-1.222	-0.293
C6	-1.416	-0.478	0.867
C7	-0.533	0.656	1.326
C8	0.736	0.391	1.842
C9	1.562	1.426	2.259
C10	1.129	2.746	2.164
C11	-0.132	3.021	1.651
C12	-0.957	1.979	1.235
N13	-0.596	-2.529	-0.208
N14	-0.081	-2.863	-1.400
H15	1.374	-2.169	-5.655
H16	-0.521	0.298	-1.910
H17	-2.397	-0.084	0.597
H18	-1.566	-1.194	1.676
H19	1.076	-0.635	1.909
H20	2.541	1.206	2.658
H21	1.771	3.554	2.489
H22	-0.476	4.043	1.574
H23	-1.941	2.196	0.837
H24	0.182	-3.813	-1.585

# COC(=O)[C@@H]1O[C@@H]1CF

Relaxed:
atom	x (Å)	y (Å)	z (Å)
C1	1.770	0.972	-2.039
O2	0.652	0.141	-1.700
C3	-0.028	0.544	-0.620
O4	0.228	1.529	0.021
C5	-1.130	-0.425	-0.331
O6	-2.171	0.032	0.520
C7	-1.311	-0.983	1.019
C8	-0.451	-0.588	2.180
F9	0.573	-1.517	2.298
H10	2.220	0.509	-2.908
H11	2.473	1.009	-1.212
H12	1.431	1.979	-2.267
H13	-1.447	-1.019	-1.178
H14	-1.757	-1.970	1.083
H15	-0.022	0.399	2.033
H16	-1.032	-0.609	3.101

0.285 eV higher:
atom	x (Å)	y (Å)	z (Å)
C1	1.761	1.003	-2.084
O2	0.661	0.197	-1.706
C3	-0.015	0.562	-0.655
O4	0.261	1.459	0.058
C5	-1.151	-0.437	-0.332
O6	-2.163	-0.005	0.535
C7	-1.291	-0.969	1.023
C8	-0.449	-0.586	2.192
F9	0.597	-1.550	2.336
H10	2.189	0.513	-2.909
H11	2.469	1.018	-1.220
H12	1.429	2.002	-2.276
H13	-1.445	-1.029	-1.173
H14	-1.771	-1.979	1.060
H15	-0.055	0.411	2.032
H16	-1.032	-0.621	3.096